## Bonds broken and formed, calculated (isolated molecules, 298.15 K, bond dissociation enthalpies in kJ/mol, machine-learned potential, ±2 kJ/mol)

CN(C)C1CCCC(C#N)N1 + hydrogen sulfide, S → N#CC1CCCC(S)N1 + dimethylamine, CNC; broken C-N in CN(C)C1CCCC(C#N)N1 318.3, S-H in hydrogen sulfide, S 380.5; formed C-S in N#CC1CCCC(S)N1 284.2, N-H in dimethylamine, CNC 392.6; ΔH 698.8 - 676.8 = 22.0 kJ/mol

CN(C)C1CCCC(C(=O)O)N1 + methane, C → acetic acid, CC(=O)O + CN(C)C1CCCCN1; broken C-C in CN(C)C1CCCC(C(=O)O)N1 352.8, C-H in methane, C 438.0; formed C-C in acetic acid, CC(=O)O 392.3, C-H in CN(C)C1CCCCN1 380.5; ΔH 790.8 - 772.8 = 18.0 kJ/mol